**Isomers (calculated, isolated molecules, 298.15 K)**

C7H9BN2O4S (±0.7 kcal/mol)

| isomer | ΔH relative to the lowest isomer listed (kcal/mol) |
| --- | --- |
| O=C(CB(O)O)[C@H]1Cc2nnoc2CS1 | 34.5 |
| O=C(O/C=C\B(O)O)c1nc(CS)c[nH]1 | 0.0 |

C18H18 (±0.3 kcal/mol)

| isomer | ΔH relative to the lowest isomer listed (kcal/mol) |
| --- | --- |
| C(=C\c1cccc(C2CC2)c1)/Cc1ccccc1 | 0.5 |
| C(=C/c1cccc(C2CC2)c1)/Cc1ccccc1 | 0.0 |

C14H26ClNO (±0.3 kcal/mol)

| isomer | ΔH relative to the lowest isomer listed (kcal/mol) |
| --- | --- |
| CN[C@]1(C(C)C)CC[C@H](Cl)[C@H]2OCCCC[C@H]21 | 5.3 |
| CN[C@]1(C(C)C)CC[C@@H](Cl)[C@H]2OCCCC[C@H]21 | 4.8 |
| CN[C@]1(C(C)C)CC[C@H](Cl)[C@H]2OCCCC[C@@H]21 | 0.9 |
| CN[C@]1(C(C)C)CC[C@H](Cl)[C@@H]2OCCCC[C@@H]21 | 0.0 |

C8H10N2 (±0.5 kcal/mol)

| isomer | ΔH relative to the lowest isomer listed (kcal/mol) |
| --- | --- |
| N/N=C/Cc1ccccc1 | 11.3 |
| C=CCC[C@H](C#N)CC#N | 9.8 |
| C=C(C)[C@H](C#N)CCC#N | 6.5 |
| Cc1ccc(/C=N/N)cc1 | 6.3 |
| C/N=C/Cc1ccncc1 | 2.5 |
| C/N=C(\C)c1ccncc1 | 0.0 |

C16H26F3NO (±0.3 kcal/mol)

| isomer | ΔH relative to the lowest isomer listed (kcal/mol) |
| --- | --- |
| FC(F)(F)O[C@H]1CCC[C@H]2CCC[C@H](NC3CCCC3)[C@H]21 | 7.8 |
| FC(F)(F)O[C@H]1CCC[C@H]2CCC[C@@H](NC3CCCC3)[C@H]21 | 3.6 |
| FC(F)(F)O[C@H]1CCC[C@H]2CCC[C@@H](NC3CCCC3)[C@@H]21 | 2.0 |
| FC(F)(F)O[C@H]1CCC[C@H]2CCC[C@H](NC3CCCC3)[C@@H]21 | 0.0 |

C4H8ClNO2 (±0.4 kcal/mol)

| isomer | ΔH relative to the lowest isomer listed (kcal/mol) |
| --- | --- |
| O=N[C@H](Cl)CCCO | 69.9 |
| O=N[C@H](CCl)CCO | 69.2 |
| NC(=O)[C@H](Cl)CCO | 0.0 |

C13H18N2S2 (±0.3 kcal/mol)

| isomer | ΔH relative to the lowest isomer listed (kcal/mol) |
| --- | --- |
| c1cnnc(S[C@H]2CC[C@H]3CCCC[C@H]3S2)c1 | 7.4 |
| c1cnnc(S[C@H]2CC[C@@H]3CCCC[C@@H]3S2)c1 | 3.3 |
| c1cnnc(S[C@H]2CC[C@@H]3CCCC[C@H]3S2)c1 | 1.0 |
| c1cnnc(S[C@H]2CC[C@H]3CCCC[C@@H]3S2)c1 | 0.0 |

C12H15NO (±0.2 kcal/mol)

| isomer | ΔH relative to the lowest isomer listed (kcal/mol) |
| --- | --- |
| Cc1ccc(/C=C\[C@H](C=O)CN)cc1 | 2.0 |
| Cc1ccc(/C=C/[C@H](C=O)CN)cc1 | 0.0 |